# Isomers of C5H8N4O2, calculated (gas phase, 298.15 K, ±0.9 kJ/mol)

isomer,enthalpy above the lowest of these (kJ/mol)
[N-]=[N+]=N[C@@H]1CCC[C@H]1[N+](=O)[O-],0
[N-]=[N+]=N[C@@H]1CCC[C@@H]1[N+](=O)[O-],4